## Calculated geometry (isolated molecules, Å, at the energy minimum)

26
C8H14O4
C 2.220 -1.433 -1.739
H 1.360 -2.104 -1.911
H -1.503 1.101 0.825
O 3.348 -1.841 -1.869
H -0.938 2.726 1.114
H -1.973 -2.232 -2.146
C -0.232 1.334 2.549
C -0.625 1.679 1.120
O -1.148 -1.568 0.755
C 0.495 1.496 0.099
H 0.560 2.006 2.880
H -3.065 -2.323 -0.742
H 0.926 -0.581 0.502
H 1.593 0.523 -2.259
H 0.279 2.085 -0.796
O -0.434 -0.423 -1.053
H 2.779 0.450 -0.948
C -2.386 -1.688 -1.299
H -2.913 -0.820 -1.689
H 1.431 1.877 0.515
C 1.883 -0.017 -1.352
H -0.319 -0.594 2.283
H -1.093 1.493 3.207
C 0.742 0.066 -0.352
C -1.273 -1.239 -0.401
O 0.285 0.027 2.708
SMILES: CC(=O)O[C@@H](CC=O)CCCO

22
C7H11ClO3
H -1.740 0.980 -1.160
H 1.322 0.850 2.388
C -0.284 2.479 -1.529
C -0.508 0.963 1.248
H 1.119 0.656 -0.139
O 1.437 -1.191 -1.640
O 0.513 3.106 -0.874
C 0.368 -3.159 -0.755
C 0.051 0.453 -0.065
H 1.022 -3.709 -1.421
H -0.499 2.052 1.230
H 0.530 -3.470 0.275
Cl -0.401 1.051 3.962
H -0.673 -3.361 -1.000
H -0.394 0.485 -2.171
H -0.788 2.946 -2.393
H 0.320 -0.611 2.479
H -1.543 0.632 1.349
C 0.304 0.473 2.427
C 0.639 -1.691 -0.890
C -0.654 1.046 -1.270
O -0.140 -0.979 -0.050
SMILES: CC(=O)O[C@@H](CC=O)CCCl

22
C7H11FO3
C 0.354 1.496 -1.503
H -2.086 0.025 1.089
H 0.176 3.315 -2.581
C 1.973 -1.380 1.378
H 0.823 -0.931 -1.087
H 0.655 0.237 1.732
C -0.888 -1.473 0.083
F -1.147 -1.140 2.431
H -1.499 -1.596 -0.813
H 2.597 -1.191 2.268
H 1.920 0.545 0.553
C 0.247 -0.523 -0.258
C 1.190 -0.197 0.887
H -0.658 3.298 -1.009
H -1.356 2.429 -2.367
O 1.966 -2.470 0.856
O -0.384 0.700 -0.704
C -1.795 -1.018 1.201
O 1.483 1.243 -1.838
H -0.467 -2.446 0.331
C -0.418 2.719 -1.898
H -2.687 -1.640 1.249
SMILES: CC(=O)O[C@@H](CC=O)CCF

27
C8H15O3P
H 1.970 -0.963 -1.722
P -0.823 1.743 -0.028
H 3.555 0.957 -1.819
H -0.815 -4.416 -0.987
C 3.009 0.662 -0.905
C 0.169 -2.601 -0.497
H -1.531 -2.962 -1.721
H -1.769 3.768 0.912
C 0.987 -0.461 0.122
H -1.790 -3.286 -0.013
H -3.228 1.485 0.070
H 1.088 0.556 -1.786
H 1.661 -1.029 0.761
C 0.406 0.710 0.894
H -2.465 0.667 1.448
H -0.041 0.345 1.823
H -0.027 3.701 1.172
C -2.384 0.867 0.378
C -1.072 -3.376 -0.825
H 1.237 1.362 1.166
O 1.288 -3.048 -0.480
C 1.720 -0.067 -1.148
O 3.462 0.921 0.184
H -2.427 -0.074 -0.164
H -1.110 2.743 2.201
C -0.943 3.113 1.188
O -0.128 -1.316 -0.225
SMILES: CC(=O)O[C@@H](CC=O)CP(C)C

24
C7H12O4S
H -2.530 -1.311 0.425
H 1.275 2.454 2.254
O 2.287 -0.379 0.361
H 0.607 -3.276 -1.896
S 1.278 0.302 1.210
C -0.996 -0.024 -0.339
H 2.871 1.656 2.277
O -2.913 1.740 0.796
H 2.288 2.412 0.770
H -0.472 1.828 0.617
H -1.385 -0.810 1.639
C -1.940 -0.456 0.765
C -2.898 0.608 1.216
C 0.032 1.011 0.102
H -1.556 0.390 -1.177
O 0.309 -0.202 -2.641
H 1.575 -2.402 -3.119
O -0.343 -1.233 -0.753
C 1.995 1.880 1.674
H 2.009 -2.330 -1.392
C 1.189 -2.382 -2.107
C 0.359 -1.157 -1.910
H 0.584 1.396 -0.756
H -3.623 0.288 1.984
SMILES: CC(=O)O[C@@H](CC=O)C[S@](C)=O

21
C6H9NO5
C 1.423 0.421 -0.221
O -0.802 -0.078 0.596
H 0.100 -1.498 -3.634
C 0.523 -1.382 -2.622
H -1.741 1.487 2.478
O 0.389 -0.729 2.389
C -0.386 -0.734 -1.618
H 1.842 0.467 0.777
H -1.271 -1.368 -1.516
H -1.540 0.269 3.763
N 0.953 1.793 -0.555
H -0.735 0.215 -2.029
H 2.162 0.138 -0.962
O 0.697 2.544 0.372
C -0.586 -0.197 1.930
O 1.639 -1.773 -2.374
C 0.248 -0.550 -0.256
C -1.706 0.423 2.703
O 0.816 2.065 -1.742
H 0.627 -1.499 0.122
H -2.654 -0.014 2.399
SMILES: CC(=O)O[C@@H](CC=O)C[N+](=O)[O-]